Calculated positions (pm), a relaxed molecule. Atoms in the order of the SMILES, hydrogens last

O=N[C@@H](CCl)CCc1ccccc1

Positions:
O1 213.2 -180.0 138.0
N2 193.1 -85.3 210.2
C3 63.6 -16.6 183.6
C4 6.0 16.0 320.4
Cl5 -156.7 86.4 304.9
C6 97.0 108.4 102.9
C7 133.8 79.2 -42.7
C8 18.9 21.0 -120.7
C9 -90.3 100.8 -155.1
C10 -198.4 47.8 -224.4
C11 -198.8 -86.6 -260.5
C12 -90.7 -167.1 -226.7
C13 17.3 -113.5 -157.1
H14 -1.8 -83.8 128.0
H15 -4.0 -73.5 381.0
H16 68.3 88.0 372.8
H17 9.9 174.1 106.3
H18 179.2 160.7 152.7
H19 218.9 11.1 -47.0
H20 165.8 172.6 -89.0
H21 -90.6 205.6 -127.7
H22 -282.0 111.1 -250.5
H23 -282.7 -128.1 -314.6
H24 -90.2 -271.7 -254.3
H25 101.0 -176.7 -130.2

Angles: O1–N2–C3 114°, N2–C3–C4 106°, N2–C3–C6 106°, C4–C3–C6 113°, C3–C4–Cl5 111°, C3–C6–C7 114°, C6–C7–C8 113°, C7–C8–C9 120°, C7–C8–C13 121°, C9–C8–C13 119°, C8–C9–C10 121°, C9–C10–C11 120°, C10–C11–C12 120°, C11–C12–C13 120°, C8–C13–C12 121°